## Geometry of NC/C=C\C(=O)CF, C5H8FNO (calculated, gas phase, Å, at the energy minimum)

16
NC/C=C\C(=O)CF C5H8FNO
H -0.222 1.817 1.124
C -0.939 -1.077 -0.035
H 1.777 2.843 1.704
H 0.876 0.521 1.492
C -0.185 -0.238 -0.974
N 1.763 2.370 0.812
O -1.100 -0.812 1.143
C 0.712 1.352 0.802
H -2.652 -2.287 -0.426
H -1.197 -3.191 0.041
C -1.572 -2.357 -0.549
H -0.216 -0.514 -2.017
F -1.294 -2.594 -1.881
H 2.670 1.935 0.705
H 1.048 1.401 -1.353
C 0.532 0.831 -0.589

Rotational constants (GHz): 5.392, 0.923, 0.804